## Ge26H32: pieces of the germanium lattice with hydrogen on every open bond (from a machine-learned potential, ±0.5 kJ/mol), computed

isomer  length × width × height (Å)  relative energy (kJ/mol)
A       10.3 × 10.2 × 10.2           0
B       10.7 × 10.4 × 9.0            7
C       12.0 × 10.5 × 7.2            13
D       10.8 × 10.5 × 9.1            14
E       14.3 × 8.5 × 7.2             21
F       14.4 × 8.8 × 6.4             27

Isomer A (Å):
Ge -5.591 -2.823 0.007
Ge -5.593 -0.010 2.815
Ge -4.207 -4.220 -1.384
Ge -4.221 -1.414 1.409
Ge -4.211 1.388 4.206
Ge -2.809 -5.597 0.012
Ge -2.819 -2.820 -2.768
Ge -2.796 -2.794 2.793
Ge -2.796 -0.035 0.026
Ge -2.821 -0.011 5.589
Ge -2.816 2.768 2.809
Ge -1.411 -4.217 1.415
Ge -1.413 -1.416 -1.397
Ge -1.414 -1.412 4.217
Ge -1.415 1.389 1.407
Ge -0.011 -5.593 2.820
Ge -0.031 -2.795 0.030
Ge -0.009 -2.811 5.595
Ge -0.003 -0.017 -2.769
Ge -0.033 -0.031 2.792
Ge -0.008 2.763 0.008
Ge 1.383 -4.212 4.216
Ge 1.392 -1.414 1.413
Ge 1.388 1.381 -1.386
Ge 2.764 -2.820 2.817
Ge 2.770 -0.017 0.007
H -6.484 -1.940 -0.866
H -6.492 -3.686 0.890
H -6.496 0.852 1.933
H -6.484 -0.897 3.686
H -5.091 -5.107 -2.267
H -5.096 2.273 5.090
H -1.921 -6.492 -0.853
H -3.672 -6.497 0.898
H -1.938 -3.683 -3.673
H -3.694 -1.936 -3.657
H -3.682 -3.682 3.682
H -3.683 0.852 -0.862
H -1.942 0.851 6.496
H -3.695 -0.898 6.476
H -1.929 3.665 3.673
H -3.683 3.664 1.925
H 0.857 -6.489 1.936
H -0.898 -6.491 3.682
H 0.857 -3.683 -0.855
H 0.861 -1.922 6.484
H -0.892 -3.671 6.499
H 0.870 -0.906 -3.656
H -0.881 0.846 -3.675
H 0.852 0.860 3.678
H 0.859 3.656 0.896
H -0.887 3.663 -0.860
H 2.269 -5.095 5.102
H 2.273 2.265 -2.271
H 3.665 -1.937 3.680
H 3.656 -3.690 1.931
H 3.675 0.846 0.887
H 3.659 -0.907 -0.862

## Molecules with the same frame of different elements

- Ge25H30: mean bond, hydrogen included 2.01 Å, length 10.9 Å
- Ge12Si13H30: mean bond, hydrogen included 1.97 Å, length 10.7 Å
- H30Si25: mean bond, hydrogen included 1.94 Å, length 10.5 Å

| molecule | mean bond, hydrogen included (Å) | length (Å) |
| --- | --- | --- |
| Ge26H32 | 2.00 | 14.4 |
| C12H32Si14 | 1.62 | 11.7 |
| H32Si26 | 1.94 | 13.9 |
| C26H32 | 1.33 | 9.3 |
| Ge12Si14H32 | 1.96 | 14.2 |